Effects of one substituent (computed, isolated molecules, 298.15 K, ±0.6 kcal/mol):

**Bond dissociation enthalpy**

{"substituent": "4-aminophenyl", "molecule": "Nc1ccc(C(CO)CCCl)cc1", "product": "Nc1ccc([CH]CO)cc1 + [CH2]CCl", "bond_dissociation_enthalpy_kcal_per_mol": 78.7}
{"substituent": "4-pyridyl", "molecule": "OCC(CCCl)c1ccncc1", "product": "OC[CH]c1ccncc1 + [CH2]CCl", "bond_dissociation_enthalpy_kcal_per_mol": 79.6}
{"substituent": "methylthio", "molecule": "CSC(CO)CCCl", "product": "CS[CH]CO + [CH2]CCl", "bond_dissociation_enthalpy_kcal_per_mol": 83.7}
{"substituent": "tert-butyl", "molecule": "CC(C)(C)C(CO)CCCl", "product": "CC(C)(C)[CH]CO + [CH2]CCl", "bond_dissociation_enthalpy_kcal_per_mol": 86.2}
{"substituent": "hydroxymethyl", "molecule": "OCC(CO)CCCl", "product": "OC[CH]CO + [CH2]CCl", "bond_dissociation_enthalpy_kcal_per_mol": 89.2}
{"substituent": "aminomethyl", "molecule": "NCC(CO)CCCl", "product": "NC[CH]CO + [CH2]CCl", "bond_dissociation_enthalpy_kcal_per_mol": 89.2}
{"substituent": "H", "molecule": "OCCCCCl", "product": "[CH2]CO + [CH2]CCl", "bond_dissociation_enthalpy_kcal_per_mol": 89.7}

{"substituent": "acetyl", "molecule": "CC(=O)NC1CCC=C1C(C)=O", "product": "CC(=O)NC1C[CH]C=C1C(C)=O + [H]", "bond_dissociation_enthalpy_kcal_per_mol": 81.1}
{"substituent": "methylsulfonyl", "molecule": "CC(=O)NC1CCC=C1S(C)(=O)=O", "product": "CC(=O)NC1C[CH]C=C1S(C)(=O)=O + [H]", "bond_dissociation_enthalpy_kcal_per_mol": 83.5}
{"substituent": "amino", "molecule": "CC(=O)NC1CCC=C1N", "product": "CC(=O)NC1C[CH]C=C1N + [H]", "bond_dissociation_enthalpy_kcal_per_mol": 84.2}
{"substituent": "chloromethyl", "molecule": "CC(=O)NC1CCC=C1CCl", "product": "CC(=O)NC1C[CH]C=C1CCl + [H]", "bond_dissociation_enthalpy_kcal_per_mol": 84.4}
{"substituent": "H", "molecule": "CC(=O)NC1C=CCC1", "product": "CC(=O)NC1C=C[CH]C1 + [H]", "bond_dissociation_enthalpy_kcal_per_mol": 84.9}
{"substituent": "cyanomethyl", "molecule": "CC(=O)NC1CCC=C1CC#N", "product": "CC(=O)NC1C[CH]C=C1CC#N + [H]", "bond_dissociation_enthalpy_kcal_per_mol": 85.6}

**Proton affinity**

{"substituent": "nitro", "molecule": "CC(C)c1cnc([N+](=O)[O-])cn1", "product": "CC(C)c1cnc([N+](=O)[O-])c[nH+]1", "proton_affinity_kcal_per_mol": 203.9}
{"substituent": "cyano", "molecule": "CC(C)c1cnc(C#N)cn1", "product": "CC(C)c1cnc(C#N)c[nH+]1", "proton_affinity_kcal_per_mol": 204.6}
{"substituent": "trifluoromethyl", "molecule": "CC(C)c1cnc(C(F)(F)F)cn1", "product": "CC(C)c1cnc(C(F)(F)F)c[nH+]1", "proton_affinity_kcal_per_mol": 208.4}
{"substituent": "fluoro", "molecule": "CC(C)c1cnc(F)cn1", "product": "CC(C)c1cnc(F)c[nH+]1", "proton_affinity_kcal_per_mol": 210.1}
{"substituent": "methylsulfonyl", "molecule": "CC(C)c1cnc(S(C)(=O)=O)cn1", "product": "CC(C)c1cnc(S(C)(=O)=O)c[nH+]1", "proton_affinity_kcal_per_mol": 210.4}
{"substituent": "carboxy", "molecule": "CC(C)c1cnc(C(=O)O)cn1", "product": "CC(C)c1cnc(C(=O)O)c[nH+]1", "proton_affinity_kcal_per_mol": 210.7}
{"substituent": "chloro", "molecule": "CC(C)c1cnc(Cl)cn1", "product": "CC(C)c1cnc(Cl)c[nH+]1", "proton_affinity_kcal_per_mol": 211.4}
{"substituent": "formyl", "molecule": "CC(C)c1cnc(C=O)cn1", "product": "CC(C)c1cnc(C=O)c[nH+]1", "proton_affinity_kcal_per_mol": 211.6}
{"substituent": "bromo", "molecule": "CC(C)c1cnc(Br)cn1", "product": "CC(C)c1cnc(Br)c[nH+]1", "proton_affinity_kcal_per_mol": 211.9}
{"substituent": "acetyl", "molecule": "CC(=O)c1cnc(C(C)C)cn1", "product": "CC(=O)c1c[nH+]c(C(C)C)cn1", "proton_affinity_kcal_per_mol": 214.9}
{"substituent": "ethynyl", "molecule": "C#Cc1cnc(C(C)C)cn1", "product": "C#Cc1c[nH+]c(C(C)C)cn1", "proton_affinity_kcal_per_mol": 215.4}
{"substituent": "carbamoyl", "molecule": "CC(C)c1cnc(C(N)=O)cn1", "product": "CC(C)c1cnc(C(N)=O)c[nH+]1", "proton_affinity_kcal_per_mol": 215.7}
{"substituent": "methoxycarbonyl", "molecule": "COC(=O)c1cnc(C(C)C)cn1", "product": "COC(=O)c1c[nH+]c(C(C)C)cn1", "proton_affinity_kcal_per_mol": 215.8}
{"substituent": "H", "molecule": "CC(C)c1cnccn1", "product": "CC(C)c1cncc[nH+]1", "proton_affinity_kcal_per_mol": 216.3}
{"substituent": "mercapto", "molecule": "CC(C)c1cnc(S)cn1", "product": "CC(C)c1cnc(S)c[nH+]1", "proton_affinity_kcal_per_mol": 216.9}
{"substituent": "hydroxy", "molecule": "CC(C)c1cnc(O)cn1", "product": "CC(C)c1cnc(O)c[nH+]1", "proton_affinity_kcal_per_mol": 217.1}
{"substituent": "acetoxy", "molecule": "CC(=O)Oc1cnc(C(C)C)cn1", "product": "CC(=O)Oc1c[nH+]c(C(C)C)cn1", "proton_affinity_kcal_per_mol": 217.9}
{"substituent": "vinyl", "molecule": "C=Cc1cnc(C(C)C)cn1", "product": "C=Cc1c[nH+]c(C(C)C)cn1", "proton_affinity_kcal_per_mol": 219.6}
{"substituent": "methylthio", "molecule": "CSc1cnc(C(C)C)cn1", "product": "CSc1c[nH+]c(C(C)C)cn1", "proton_affinity_kcal_per_mol": 220.1}
{"substituent": "methoxy", "molecule": "COc1cnc(C(C)C)cn1", "product": "COc1c[nH+]c(C(C)C)cn1", "proton_affinity_kcal_per_mol": 220.3}
{"substituent": "hydroxymethyl", "molecule": "CC(C)c1cnc(CO)cn1", "product": "CC(C)c1cnc(CO)c[nH+]1", "proton_affinity_kcal_per_mol": 220.4}
{"substituent": "ethyl", "molecule": "CCc1cnc(C(C)C)cn1", "product": "CCc1c[nH+]c(C(C)C)cn1", "proton_affinity_kcal_per_mol": 220.7}
{"substituent": "isopropyl", "molecule": "CC(C)c1cnc(C(C)C)cn1", "product": "CC(C)c1c[nH+]c(C(C)C)cn1", "proton_affinity_kcal_per_mol": 221.3}
{"substituent": "phenyl", "molecule": "CC(C)c1cnc(-c2ccccc2)cn1", "product": "CC(C)c1cnc(-c2ccccc2)c[nH+]1", "proton_affinity_kcal_per_mol": 221.4}
{"substituent": "cyclopropyl", "molecule": "CC(C)c1cnc(C2CC2)cn1", "product": "CC(C)c1cnc(C2CC2)c[nH+]1", "proton_affinity_kcal_per_mol": 222.1}
{"substituent": "tert-butyl", "molecule": "CC(C)c1cnc(C(C)(C)C)cn1", "product": "CC(C)c1cnc(C(C)(C)C)c[nH+]1", "proton_affinity_kcal_per_mol": 222.6}
{"substituent": "acetamido", "molecule": "CC(=O)Nc1cnc(C(C)C)cn1", "product": "CC(=O)Nc1c[nH+]c(C(C)C)cn1", "proton_affinity_kcal_per_mol": 223.0}
{"substituent": "amino", "molecule": "CC(C)c1cnc(N)cn1", "product": "CC(C)c1cnc(N)c[nH+]1", "proton_affinity_kcal_per_mol": 223.0}
{"substituent": "benzyl", "molecule": "CC(C)c1cnc(Cc2ccccc2)cn1", "product": "CC(C)c1cnc(Cc2ccccc2)c[nH+]1", "proton_affinity_kcal_per_mol": 223.3}
{"substituent": "aminomethyl", "molecule": "CC(C)c1cnc(CN)cn1", "product": "CC(C)c1cnc(CN)c[nH+]1", "proton_affinity_kcal_per_mol": 223.7}
{"substituent": "dimethylamino", "molecule": "CC(C)c1cnc(N(C)C)cn1", "product": "CC(C)c1cnc(N(C)C)c[nH+]1", "proton_affinity_kcal_per_mol": 228.1}